## Heats of reaction (calculated, gas phase, 298.15 K, ±2 to 5 kJ/mol)

reaction: reaction enthalpy (kJ/mol); ΔG (kJ/mol)
Cn1nnc(C(F)F)n1 + ClCl = Cn1nnc(C(F)(F)Cl)n1 + Cl: -113; -109
Cn1nnc(C(F)F)n1 + ClCl = FC(F)c1nnn(CCl)n1 + Cl: -98; -95
Cn1nnc(C(F)F)n1 + C = Cc1nnn(C)n1 + FCF: 0; -9
C=C(C)C1CC=CCC1 + Cl = C=C(C)C1CCCC(Cl)C1: -68; -21
C=C(C)C1CC=CCC1 + Br = C=C(C)C1CCCC(Br)C1: -77; -30
C=C(C)C1CC=CCC1 + O = CC(CO)C1CC=CCC1: -23; 24
C=C(C)C1CC=CCC1 + C = C=CC1CC=CCC1 + CC: 22; 18
C=C(C)C1CC=CCC1 + Cl = CC(C)(Cl)C1CC=CCC1: -72; -23
C=C(C)C1CC=CCC1 + O = C=C(C)C1CCCC(O)C1: -43; 5
C=C(C)C1CC=CCC1 + [H][H] = CC(C)C1CC=CCC1: -116; -79
C=C(C)C1CC=CCC1 + ClCl = C=C(C)C1(Cl)CC=CCC1 + Cl: -133; -128
COCCC(OC)(OC)c1ccc(C)cc1 + ClCl = COCC(Cl)C(OC)(OC)c1ccc(C)cc1 + Cl: -117; -113
COCCC(OC)(OC)c1ccc(C)cc1 + ClCl = COCCC(OC)(OCCl)c1ccc(C)cc1 + Cl: -131; -127
COCCC(OC)(OC)c1ccc(C)cc1 + C = CCC(OC)(OC)c1ccc(C)cc1 + COC: 19; 11
COCCC(OC)(OC)c1ccc(C)cc1 + O[N+](=O)[O-] = COCCC(OC)(OC)c1ccc(C)cc1[N+](=O)[O-] + O: -108; -99
COCCC(OC)(OC)c1ccc(C)cc1 + ClCl = COCCC(OC)(OC)c1ccc(C)cc1Cl + Cl: -108; -105
COCCC(OC)(OC)c1ccc(C)cc1 + ClCl = COCCC(OC)(OC)c1ccc(C)c(Cl)c1 + Cl: -128; -122
COCCC(OC)(OC)c1ccc(C)cc1 + O[N+](=O)[O-] = COCCC(OC)(OC)c1ccc(C)c([N+](=O)[O-])c1 + O: -123; -114
C=Cc1cccc(OC(C)=O)c1 + O = CC(=O)Oc1cccc(C(C)O)c1: -43; 5
C=Cc1cccc(OC(C)=O)c1 + O[N+](=O)[O-] = C=Cc1cccc(OC(C)=O)c1[N+](=O)[O-] + O: -101; -93
C=Cc1cccc(OC(C)=O)c1 + ClCl = C=Cc1cc(OC(C)=O)ccc1Cl + Cl: -119; -116
C=Cc1cccc(OC(C)=O)c1 + C=CC=C = CC(=O)Oc1cccc(C2CC=CCC2)c1: -158; -95
C=Cc1cccc(OC(C)=O)c1 + Cl = CC(=O)Oc1cccc(C(C)Cl)c1: -60; -14
C=Cc1cccc(OC(C)=O)c1 + O[N+](=O)[O-] = C=Cc1cc(OC(C)=O)cc([N+](=O)[O-])c1 + O: -124; -118
C=Cc1cccc(OC(C)=O)c1 + [H][H] = CCc1cccc(OC(C)=O)c1: -119; -83
C=Cc1cccc(OC(C)=O)c1 + O = CC(=O)Oc1cccc(CCO)c1: -36; 13
CC(=O)NCC=CC(=O)CS(C)(=O)=O + [H][H] = CC(=O)NCC=CC(O)CS(C)(=O)=O: -56; -23
CC(=O)NCC=CC(=O)CS(C)(=O)=O + NO = CC(=O)NCC=CC(CS(C)(=O)=O)=NO + O: -43; -40
CC(=O)NCC=CC(=O)CS(C)(=O)=O + Cl = CC(=O)NCCC(Cl)C(=O)CS(C)(=O)=O: -61; -16
CC(=O)NCC=CC(=O)CS(C)(=O)=O + Br = CC(=O)NCCC(Br)C(=O)CS(C)(=O)=O: -63; -15
CC(=O)NCC=CC(=O)CS(C)(=O)=O + O = CC(=O)O + CS(=O)(=O)CC(=O)C=CCN: 27; 16
CC(=O)NCC=CC(=O)CS(C)(=O)=O + Cl = CC(=O)NCC(Cl)CC(=O)CS(C)(=O)=O: -68; -23
CC(=O)NCC=CC(=O)CS(C)(=O)=O + C=CC=C = CC(=O)NCC1CC=CCC1C(=O)CS(C)(=O)=O: -166; -103
CC(=O)NCC=CC(=O)CS(C)(=O)=O + ClCl = CC(=O)NC(Cl)C=CC(=O)CS(C)(=O)=O + Cl: -114; -114
CSN1CCC(O)C1 + ClCl = CSN1CC(O)C(Cl)C1 + Cl: -129; -126
CSN1CCC(O)C1 = CSN1CCC(=O)C1 + [H][H]: 56; 19
CSN1CCC(O)C1 + ClCl = OC1CCN(SCCl)C1 + Cl: -116; -112
CSN1CCC(O)C1 = CSN1C=CCC1 + O: 29; -19
CSN1CCC(O)C1 = CSN1CC=CC1 + O: 47; -3
CCC1CCC(C(=O)N2CCCC2)C(S(=O)(=O)NC2CC2)C1 + [H][H] = CCC1CCC(C(=O)N2CCCC2)C(S(=O)(=O)NC(C)C)C1: -149; -117
CCC1CCC(C(=O)N2CCCC2)C(S(=O)(=O)NC2CC2)C1 + [H][H] = CCCNS(=O)(=O)C1CC(CC)CCC1C(=O)N1CCCC1: -141; -111
CCC1CCC(C(=O)N2CCCC2)C(S(=O)(=O)NC2CC2)C1 + C = CCC1CCC(C)C(S(=O)(=O)NC2CC2)C1 + O=CN1CCCC1: 57; 42
CCC1CCC(C(=O)N2CCCC2)C(S(=O)(=O)NC2CC2)C1 + C = CC + CC1CCC(C(=O)N2CCCC2)C(S(=O)(=O)NC2CC2)C1: 32; 28
CCC1CCC(C(=O)N2CCCC2)C(S(=O)(=O)NC2CC2)C1 + ClCl = CCC1CCC(C(=O)N2CCCC2)C(S(=O)(=O)NC2CC2Cl)C1 + Cl: -93; -89
CCC1CCC(C(=O)N2CCCC2)C(S(=O)(=O)NC2CC2)C1 + ClCl = CCC1CCC(C(=O)N2CCCC2)C(Cl)(S(=O)(=O)NC2CC2)C1 + Cl: -85; -82
CC(C)(C(N)=O)c1ccccc1 + ClCl = CC(CCl)(C(N)=O)c1ccccc1 + Cl: -118; -115
CC(C)(C(N)=O)c1ccccc1 + ClCl = CC(C)(C(N)=O)c1cccc(Cl)c1 + Cl: -123; -120
CC(C)(C(N)=O)c1ccccc1 + O[N+](=O)[O-] = CC(C)(C(N)=O)c1cccc([N+](=O)[O-])c1 + O: -127; -121
CC(C)(C(N)=O)c1ccccc1 + O[N+](=O)[O-] = CC(C)(C(N)=O)c1ccccc1[N+](=O)[O-] + O: -105; -94
CC(C)(C(N)=O)c1ccccc1 + O = CC(C)(C(=O)O)c1ccccc1 + N: 8; 8
CC(C)(C(N)=O)c1ccccc1 + C = CC(C)(C)c1ccccc1 + NC=O: 36; 26
CC(C)(C(N)=O)c1ccccc1 + ClCl = CC(C)(C(N)=O)c1ccc(Cl)cc1 + Cl: -122; -120